Enthalpies of isomers (calculated, isolated molecules, 298.15 K, ±0.4 kcal/mol):

C8H13NO2S

isomer: enthalpy above the lowest of these (kcal/mol)
- C=C(C)CC(=S)OCNC(C)=O: 0.0
- C=CCCOC(=S)CNC(C)=O: 5.7
- NC(=O)COC(=S)CC1CCC1: 7.3

C4H5ClF4

- FCC[C@H](Cl)C(F)(F)F: 1.4
- FC[C@H](Cl)CC(F)(F)F: 0.0

C14H16F3N

- C/N=C(/CC1CCC1)c1ccc(C(F)(F)F)cc1: 0.4
- C/N=C(\CC1CCC1)c1ccc(C(F)(F)F)cc1: 0.0

C16H20N2O3S

- COC(=O)[C@H]1CCCC[C@@](C#Cc2cnsc2)(C(N)=O)CC1: 0.0
- COC(=O)[C@H]1CCCC[C@](C#Cc2cnsc2)(C(N)=O)CC1: 0.5